Proton affinities (calculated, isolated molecules, 298.15 K, machine-learned potential, ±2 kJ/mol)

**OCCCC(=S)OCB(O)O**

| ion formed | atom | proton affinity (kJ/mol) |
| --- | --- | --- |
| OCCCC(=[SH+])OCB(O)O | S | 865.1 |
| OB(O)COC(=S)CCC[OH2+] | O | 854.3 |
| OCCCC(=S)[OH+]CB(O)O | O | 801.0 |

**OCCCC(=S)OCC1CCC1**

| ion formed | atom | proton affinity (kJ/mol) |
| --- | --- | --- |
| OCCCC(=[SH+])OCC1CCC1 | S | 896.5 |
| OCCCC(=S)[OH+]CC1CCC1 | O | 810.7 |